Conformers, calculated (isolated molecules, atoms numbered as in the SMILES, hydrogens last, machine-learned potential, ±0.4 kJ/mol)

**C=C(CO/C=C/N(C)C)[C@H]1CO1**

conformer	shape	ΔE (kJ/mol)
1	C1-C2-C3-O4 129°; C2-C3-O4-C5 -65°; C3-O4-C5-C6 138°; C5-C6-N7-C8 -138°; C1-C2-C10-C11 -68°	0.0
2	C1-C2-C3-O4 140°; C2-C3-O4-C5 -71°; C3-O4-C5-C6 -5°; C5-C6-N7-C8 -4°; C1-C2-C10-C11 -72°	0.6
3	C1-C2-C3-O4 128°; C2-C3-O4-C5 -67°; C3-O4-C5-C6 -153°; C5-C6-N7-C8 137°; C1-C2-C10-C11 -71°	2.8
4	C1-C2-C3-O4 -126°; C2-C3-O4-C5 67°; C3-O4-C5-C6 153°; C5-C6-N7-C8 -4°; C1-C2-C10-C11 -69°	4.2
5	C1-C2-C3-O4 127°; C2-C3-O4-C5 173°; C3-O4-C5-C6 138°; C5-C6-N7-C8 -5°; C1-C2-C10-C11 -70°	4.9

**C=C(CO/C=C\N(C)C)Cc1ccccc1**

conformer	shape	ΔE (kJ/mol)
1	C1-C2-C3-O4 -131°; C2-C3-O4-C5 -161°; C3-O4-C5-C6 153°; C5-C6-N7-C8 52°; C1-C2-C10-C11 -125°	0.0
2	C1-C2-C3-O4 -133°; C2-C3-O4-C5 65°; C3-O4-C5-C6 173°; C5-C6-N7-C8 -37°; C1-C2-C10-C11 -121°	1.7
3	C1-C2-C3-O4 -130°; C2-C3-O4-C5 -163°; C3-O4-C5-C6 -147°; C5-C6-N7-C8 21°; C1-C2-C10-C11 -123°	1.7
4	C1-C2-C3-O4 -127°; C2-C3-O4-C5 -171°; C3-O4-C5-C6 174°; C5-C6-N7-C8 -23°; C1-C2-C10-C11 -118°	2.7

**C=C(CO/C=C\N(C)C)Oc1ccccc1**

conformer	shape	ΔE (kJ/mol)
1	C1-C2-C3-O4 -121°; C2-C3-O4-C5 63°; C3-O4-C5-C6 -141°; C5-C6-N7-C8 153°; C1-C2-O10-C11 19°	0.0
2	C1-C2-C3-O4 -117°; C2-C3-O4-C5 -177°; C3-O4-C5-C6 136°; C5-C6-N7-C8 -156°; C1-C2-O10-C11 10°	7.1
3	C1-C2-C3-O4 -121°; C2-C3-O4-C5 -179°; C3-O4-C5-C6 149°; C5-C6-N7-C8 -160°; C1-C2-O10-C11 -127°	10.4
4	C1-C2-C3-O4 109°; C2-C3-O4-C5 175°; C3-O4-C5-C6 141°; C5-C6-N7-C8 147°; C1-C2-O10-C11 -9°	10.4
5	C1-C2-C3-O4 7°; C2-C3-O4-C5 177°; C3-O4-C5-C6 150°; C5-C6-N7-C8 154°; C1-C2-O10-C11 -110°	12.3

**C=C(CO/C=C\N(C)C)[S@](C)=O**

conformer	shape	ΔE (kJ/mol)
1	C1-C2-C3-O4 -123°; C2-C3-O4-C5 69°; C3-O4-C5-C6 -158°; C5-C6-N7-C8 176°; C1-C2-S10-C11 108°	0.0
2	C1-C2-C3-O4 -120°; C2-C3-O4-C5 -174°; C3-O4-C5-C6 -149°; C5-C6-N7-C8 -22°; C1-C2-S10-C11 109°	6.2
3	C1-C2-C3-O4 -136°; C2-C3-O4-C5 177°; C3-O4-C5-C6 131°; C5-C6-N7-C8 9°; C1-C2-S10-C11 102°	6.7
4	C1-C2-C3-O4 119°; C2-C3-O4-C5 -172°; C3-O4-C5-C6 -120°; C5-C6-N7-C8 -10°; C1-C2-S10-C11 -101°	7.9
5	C1-C2-C3-O4 3°; C2-C3-O4-C5 -176°; C3-O4-C5-C6 -146°; C5-C6-N7-C8 -15°; C1-C2-S10-C11 -103°	13.2